# Heart of single atoms of Si, Si20, computed

Start (Å):
Si -0.00 2.25 -0.07
Si 0.90 4.07 -0.06
Si 2.82 5.03 -0.03
Si 4.78 4.89 0.02
Si 6.50 3.75 -0.11
Si 6.92 1.56 -0.01
Si 6.25 -0.35 -0.03
Si 5.01 -2.04 0.07
Si 3.47 -3.51 -0.03
Si 1.96 -4.98 -0.04
Si 0.47 -6.42 0.13
Si -1.77 -4.94 -0.01
Si -3.53 -3.54 -0.06
Si -4.96 -2.00 0.04
Si -6.33 -0.44 0.01
Si -6.93 1.66 -0.01
Si -6.37 3.61 -0.15
Si -4.88 5.02 0.00
Si -2.65 5.10 -0.03
Si -1.01 3.99 -0.04

Relaxed: Si20
Energy released: 590 kcal/mol, ±2%

Relaxed positions (Å):
Si -0.39 -1.16 -1.64
Si 0.19 1.12 -1.50
Si 2.15 0.48 -2.56
Si 3.74 3.59 -0.07
Si 5.88 4.22 0.31
Si 5.70 2.13 -0.55
Si 3.53 1.46 -0.94
Si 2.28 -0.33 -0.15
Si 1.96 -1.84 -1.95
Si 0.08 -0.33 0.71
Si -1.04 -1.49 2.44
Si -2.16 -1.20 0.29
Si -2.66 -1.68 -1.94
Si -2.92 0.65 -1.30
Si -4.07 0.70 0.73
Si -5.07 0.34 2.70
Si -2.82 0.87 2.78
Si -0.52 1.03 2.83
Si -1.61 1.45 0.68
Si -1.58 2.71 -1.26


# Snake of single atoms of Cl and Na, Na6Cl6

Start (Å):
Cl 0.05 0.06 0.14
Na 1.33 1.95 -0.09
Cl 3.19 3.17 0.06
Na 5.03 1.72 0.13
Cl 6.37 -0.31 0.02
Na 7.74 -2.46 0.05
Cl 9.83 -3.27 -0.04
Na 11.51 -1.45 -0.05
Cl 12.79 0.76 0.10
Na 14.22 2.60 -0.04
Cl 16.50 3.09 -0.05
Na 17.84 1.21 -0.03

Relaxed: Na6Cl6
Energy released: 3.5 eV, ±2%